## Computed bonds broken and formed (gas phase, 298.15 K, bond dissociation enthalpies in kJ/mol, from a machine-learned potential, ±2 kJ/mol)

C=CC(c1cccs1)S(C)=O + ClCl (chlorine) -> C=CC(c1sccc1Cl)S(C)=O + Cl (hydrogen chloride)
Broken: C-H in C=CC(c1cccs1)S(C)=O 484.2, Cl-Cl in ClCl (chlorine) 242.0
Formed: C-Cl in C=CC(c1sccc1Cl)S(C)=O 413.0, H-Cl in Cl (hydrogen chloride) 431.1
ΔH = 726.2 - 844.1 = -117.9 kJ/mol

Cc1ccc(C(C=O)CB(O)O)cc1 + ClCl (chlorine) -> O=CC(Cl)CB(O)O + Cc1ccc(Cl)cc1
Broken: C-C in Cc1ccc(C(C=O)CB(O)O)cc1 369.7, Cl-Cl in ClCl (chlorine) 242.0
Formed: C-Cl in O=CC(Cl)CB(O)O 291.9, C-Cl in Cc1ccc(Cl)cc1 406.8
ΔH = 611.7 - 698.7 = -87.0 kJ/mol